**Calculated enthalpies of isomers of C15H19NO (gas phase, 298.15 K, ±1.1 kJ/mol)**

isomer,relative enthalpy (kJ/mol)
COC[C@H]1CC[C@H](c2ccc(C#N)cc2)CC1,0.0
COC[C@H]1CC[C@@H](c2ccc(C#N)cc2)CC1,6.9